Isomers (calculated, gas phase, 298.15 K)

**C8H17N3O (±0.2 kcal/mol)**

isomer	relative enthalpy (kcal/mol)
CN[C@H]1CCN[C@@H](NC(C)=O)C1	0.0
CN[C@H]1CCN[C@H](NC(C)=O)C1	1.1

**C10H12N2O (±0.6 kcal/mol)**

isomer	relative enthalpy (kcal/mol)
NCc1cc2cccc(CO)c2[nH]1	0.0
C=C(C)c1ccnc(CC(C)=O)n1	11.4
C=CCc1nccc(CC(C)=O)n1	15.6
COc1c[nH]c2cc(CN)ccc12	15.8
CN(C)c1ccc2c(O)c[nH]c2c1	16.2
CC(=O)Cc1ccnc(C2CC2)n1	18.8
CC(C)c1cc(-c2ccco2)n[nH]1	22.5
CC(=O)c1nccc(C2CCC2)n1	22.7

**C11H16OS (±0.2 kcal/mol)**

isomer	relative enthalpy (kcal/mol)
C=C[C@H](C#CC)C[C@H](C=C)[S@](C)=O	0.0
C=C[C@H](C#CC)C[C@@H](C=C)[S@@](C)=O	0.0
C=C[C@H](C#CC)C[C@@H](C=C)[S@](C)=O	0.3
C=C[C@H](C#CC)C[C@H](C=C)[S@@](C)=O	0.5

**C4H6O3S (±0.4 kcal/mol)**

isomer	relative enthalpy (kcal/mol)
C[S@](=O)C(=O)[C@H]1CO1	0.0
C[S@](=O)[C@H]1O[C@@H]1C=O	0.7
CS(=O)(=O)C#CCO	5.8

**C10H15N3O2S (±0.3 kcal/mol)**

isomer	relative enthalpy (kcal/mol)
CO[C@H]1c2nc[nH]c2N[C@@H]2OCCCS[C@@H]12	0.0
CO[C@H]1c2nc[nH]c2N[C@@H]2OCCCS[C@H]12	0.9
CO[C@H]1c2nc[nH]c2N[C@H]2OCCCS[C@@H]21	2.5
CO[C@H]1c2nc[nH]c2N[C@H]2OCCCS[C@H]21	3.9

**C5H9BrO3 (±0.4 kcal/mol)**

isomer	relative enthalpy (kcal/mol)
CC[C@H](O)C(=O)OCBr	0.0
CO[C@H](Br)COC(C)=O	4.6
COC[C@H](Br)OC(C)=O	8.9
COCCOC(=O)CBr	15.2

**C11H12N2S (±0.2 kcal/mol)**

isomer	relative enthalpy (kcal/mol)
C=C[C@H](CC#N)N/C=C\c1cccs1	0.0
C=C[C@H](CC#N)N/C=C/c1cccs1	0.9

**C9H11ClS (±0.5 kcal/mol)**

isomer	relative enthalpy (kcal/mol)
Cc1ccc(CSCCl)cc1	0.0
CSC[C@H](Cl)c1ccccc1	0.9
CCSCc1ccc(Cl)cc1	0.9
ClCCSCc1ccccc1	1.4
CS[C@H](CCl)c1ccccc1	1.9
ClCSCCc1ccccc1	2.9
C=CC[C@H](Cl)Cc1cccs1	16.7
Cl[C@H](Cc1cccs1)C1CC1	22.6